## Reaction thermochemistry, calculated (isolated molecules, 298.15 K, ±2 kJ/mol)

reaction	ΔH (kJ/mol)
CC(O)CC=O + O = CC(O)CC(O)O	-31.1
CC(O)CC=O + ClCl = CC(O)C(Cl)C=O + Cl	-114.3
CC(O)CC=O + OO = CC(O)CC(=O)O + O	-372.6
CC(O)CC=O + CO = COC(O)CC(C)O	-49.4